Heats of reaction, computed (gas phase, 298.15 K, from a machine-learned potential, ±3 kJ/mol)

| reaction | reaction enthalpy (kJ/mol) | ΔG (kJ/mol) |
| --- | --- | --- |
| CSCC(=O)SC + hydrogen peroxide (OO) = CSC(=O)CS(C)=O + water (O) | -213 | -206 |
| CSCC(=O)SC + hydrogen peroxide (OO) = CSCC(=O)S(C)=O + water (O) | -176 | -169 |
| CSCC(=O)SC + methane (C) = CCSC + CSC=O | 38 | 29 |
| CSCC(=O)SC + chlorine (ClCl) = CSCC(=O)SCCl + hydrogen chloride (Cl) | -105 | -101 |
| CSCC(=O)SC + methane (C) = dimethyl sulfide (CSC) + CSC(C)=O | 10 | 0 |
| CSCC(=O)SC + chlorine (ClCl) = CSC(=O)C(Cl)SC + hydrogen chloride (Cl) | -108 | -105 |
| CSCC(=O)SCS(C)(=O)=O + chlorine (ClCl) = CSCC(=O)SCS(=O)(=O)CCl + hydrogen chloride (Cl) | -94 | -90 |
| CSCC(=O)SCS(C)(=O)=O + hydrogen peroxide (OO) = CS(=O)CC(=O)SCS(C)(=O)=O + water (O) | -215 | -207 |
| CSCC(=O)SCS(C)(=O)=O + hydrogen peroxide (OO) = CSCC(=O)S(=O)CS(C)(=O)=O + water (O) | -177 | -171 |
| CSCC(=O)SCS(C)(=O)=O + chlorine (ClCl) = CSC(Cl)C(=O)SCS(C)(=O)=O + hydrogen chloride (Cl) | -103 | -100 |
| CSCC(=O)SCS(C)(=O)=O + methane (C) = CC(=O)SCS(C)(=O)=O + dimethyl sulfide (CSC) | 12 | 0 |
| CSCC(=O)SCS(C)(=O)=O + methane (C) = CCSC + CS(=O)(=O)CSC=O | 45 | 33 |